Calculated tautomeric equilibria (isolated molecules, 298.15 K, from a machine-learned potential, ±0.5 kcal/mol)

tautomer A: tautomer B; ΔH (A to B) (kcal/mol); ΔG (A to B) (kcal/mol)
- N=C1C=CC(=C2CC3C=CCC2C3)C=C1: Nc1ccc(C2=CC3C=CCC2C3)cc1; -13.0; -13.3
- Nc1ccc(C2=C3CC=CC(C3)C2)cc1: Nc1ccc(C2=CC3C=CCC2C3)cc1; -26.0; -26.1
- OC1=C2CC=CC(C1)C2: OC1=CC2C=CCC1C2; -25.5; -25.6
- O=C1CC2C=CCC1C2: OC1=CC2C=CCC1C2; 16.3; 16.3
- CC(O)=CC1C=CCOO1: CC(=O)CC1C=CCOO1; -9.6; -10.4
- C=C(O)CC1C=CCOO1: CC(=O)CC1C=CCOO1; -11.1; -12.1
- C=C(O)OC1C=CCOO1: CC(=O)OC1C=CCOO1; -25.6; -26.3
- N=C(O)C1C=CCOO1: NC(=O)C1C=CCOO1; -12.9; -13.2
- NC(O)=C1C=CCOO1: NC(=O)C1C=CCOO1; -19.2; -19.3